# Electron affinities of radicals (calculated, gas phase, 298.15 K, ±1.9 kJ/mol)

radical              anion                 electron affinity (kJ/mol)
C=CC(C)(C)C[O]       C=CC(C)(C)C[O-]       197.3
CC(=O)C=C([O])N(C)C  CC(=O)C=C([O-])N(C)C  245.7